## Enthalpies of isomers, calculated (isolated molecules, 298.15 K, ±1.3 kJ/mol)

### C9H11N11O

isomer: enthalpy above the lowest of these (kJ/mol)
Nc1nnc(NCc2nnc[nH]2)nc1C#CNN/C=N\O: 0.0
Nc1nnc(NCc2nnc[nH]2)nc1C#CNN/C=N/O: 10.4

### C16H19N3O2S2

C[C@@H](S)Oc1ccccc1C(=O)N[C@H]1CCCNc2nscc21: 0.0
C[C@@H](S)Oc1ccccc1C(=O)N[C@@H]1CCCNc2nscc21: 3.5